Enthalpies of isomers of C6H10NOP (calculated, isolated molecules, 298.15 K, machine-learned potential, ±0.19 kcal/mol)

| isomer | ΔH relative to the lowest isomer listed (kcal/mol) |
| --- | --- |
| CP(C)[C@@H](O)/C=C/C#N | 0.1 |
| CP(C)[C@@H](O)/C=C\C#N | 0.0 |